## Computed conformers of COc1ccc(/C(=C/CC#N)C2CC2)cc1 (isolated molecules, atoms numbered as in the SMILES, hydrogens last, ±0.1 kcal/mol)

conformer,shape,energy above the lowest (kcal/mol)
1,C1-O2-C3-C4 1°; C5-C6-C7-C8 -35°; C7-C8-C9-C10 -118°; C6-C7-C12-C13 -118°,0.00
2,C1-O2-C3-C4 0°; C5-C6-C7-C8 -147°; C7-C8-C9-C10 118°; C6-C7-C12-C13 50°,0.06
3,C1-O2-C3-C4 1°; C5-C6-C7-C8 -144°; C7-C8-C9-C10 -110°; C6-C7-C12-C13 115°,0.51
4,C1-O2-C3-C4 -179°; C5-C6-C7-C8 -142°; C7-C8-C9-C10 -113°; C6-C7-C12-C13 42°,0.51